**Computed reaction enthalpies from bond strengths (gas phase, 298.15 K, bond dissociation enthalpies in kJ/mol, ±3 kJ/mol)**

COC(=O)c1ccc2nc(O)[nH]c2c1 + OO -> COO + O=C(O)c1ccc2nc(O)[nH]c2c1; broken O-C in COC(=O)c1ccc2nc(O)[nH]c2c1 419.2, O-O in OO 209.5; formed O-O in COO 184.3, C-O in O=C(O)c1ccc2nc(O)[nH]c2c1 457.4; ΔH 628.7 - 641.7 = -13.0 kJ/mol

Brc1ccc(Br)cc1 + S -> Sc1ccc(Br)cc1 + Br; broken C-Br in Brc1ccc(Br)cc1 343.4, S-H in S 380.5; formed C-S in Sc1ccc(Br)cc1 367.6, Br-H in Br 364.7; ΔH 723.9 - 732.3 = -8.4 kJ/mol

CCN1CCC(O)CC1 + BrBr -> Br + OC1CCN(CCBr)CC1; broken H-C in CCN1CCC(O)CC1 422.6, Br-Br in BrBr 192.5; formed H-Br in Br 364.7, C-Br in OC1CCN(CCBr)CC1 294.4; ΔH 615.1 - 659.1 = -44.0 kJ/mol

CC(=O)Nc1cnc(C(F)(F)F)cn1 + Cl -> CC(=O)Cl + Nc1cnc(C(F)(F)F)cn1; broken C-N in CC(=O)Nc1cnc(C(F)(F)F)cn1 368.3, Cl-H in Cl 431.1; formed C-Cl in CC(=O)Cl 352.4, N-H in Nc1cnc(C(F)(F)F)cn1 408.6; ΔH 799.4 - 761.0 = 38.4 kJ/mol

CC(=O)OC(CN)NC(=O)c1ccccc1 + [H][H] -> NCC(O)NC(=O)c1ccccc1 + CC=O; broken O-C in CC(=O)OC(CN)NC(=O)c1ccccc1 408.8, H-H in [H][H] 435.4; formed O-H in NCC(O)NC(=O)c1ccccc1 452.5, C-H in CC=O 372.9; ΔH 844.2 - 825.4 = 18.8 kJ/mol